# Calculated isomers (gas phase, 298.15 K)

## C6H12O2S (±0.19 kcal/mol)

isomer        enthalpy above the lowest of these (kcal/mol)
COC/C=C\OCSC  0.6
COC/C=C/OCSC  0.0

## C8H17P (±0.4 kcal/mol)

isomer                enthalpy above the lowest of these (kcal/mol)
CC(C)C[P@@H]C1CCC1    3.6
CC(C)(C)C[P@@H]C1CC1  2.3
CP(C)CCCC1CC1         0.0

## C6H10OS (±0.18 kcal/mol)

isomer                  enthalpy above the lowest of these (kcal/mol)
C1C[C@@H]2SCC[C@H]2O1   11.8
C1C[C@@H]2SCC[C@@H]2O1  0.0

## C11H16N4O3S (±0.3 kcal/mol)

isomer                                     enthalpy above the lowest of these (kcal/mol)
Cc1nc(O[C@@H](C[C@@H](O)N(C)C)c2nccs2)no1  0.2
Cc1nc(O[C@@H](C[C@H](O)N(C)C)c2nccs2)no1   0.0